Calculated bond lengths and angles of CNC[C@@]1(Cl)CCc2cccc(C)c2C1 (isolated molecules, atoms numbered as in the SMILES, hydrogens last):

bond     length (Å)
C1-N2    1.455
N2-C3    1.448
C3-C4    1.523
C4-Cl5   1.816
C4-C6    1.518
C6-C7    1.523
C7-C8    1.510
C8:C9    1.397
C9:C10   1.384
C10:C11  1.391
C11:C12  1.390
C12-C13  1.503
C12:C14  1.407
C14-C15  1.513
C15-C4   1.520
C14:C8   1.398

angle       value (degrees)
C1-N2-C3    111.7
N2-C3-C4    112.5
C3-C4-Cl5   107.1
C3-C4-C6    113.4
C3-C4-C15   110.6
Cl5-C4-C6   108.1
Cl5-C4-C15  107.6
C6-C4-C15   109.8
C4-C6-C7    109.6
C6-C7-C8    113.3
C7-C8-C9    119.0
C7-C8-C14   121.6
C9-C8-C14   119.4
C8-C9-C10   120.8